## Reaction enthalpies from bond strengths, calculated (gas phase, 298.15 K, bond dissociation enthalpies in kJ/mol, ±2 kJ/mol)

c1csc(C2=NOCC2)c1 + CCl -> Cc1cccs1 + ClC1=NOCC1; broken C-C in c1csc(C2=NOCC2)c1 528, C-Cl in CCl 350; formed C-C in Cc1cccs1 453, C-Cl in ClC1=NOCC1 400; ΔH 878 - 853 = 25 kJ/mol

C1CON(C2CC2)C1 + CCl -> C + ClC1CC1N1CCCO1; broken H-C in C1CON(C2CC2)C1 461, C-Cl in CCl 350; formed H-C in C 438, C-Cl in ClC1CC1N1CCCO1 386; ΔH 811 - 824 = -13 kJ/mol

CC#CN1CCCO1 + ClCl -> ClCC#CN1CCCO1 + Cl; broken C-H in CC#CN1CCCO1 373, Cl-Cl in ClCl 242; formed C-Cl in ClCC#CN1CCCO1 290, H-Cl in Cl 431; ΔH 615 - 721 = -106 kJ/mol